**Conformers, computed (isolated molecules, atoms numbered as in the SMILES, hydrogens last, machine-learned potential, ±0.1 kcal/mol)**

CCc1cc(Br)cc(C=O)c1:

conformer	shape	ΔE (kcal/mol)
1	C1-C2-C3-C4 88°; C7-C8-C9-O10 -180°	0.00
2	C1-C2-C3-C4 90°; C7-C8-C9-O10 -1°	0.16

NCC(=O)SCC1CC1:

conformer	shape	ΔE (kcal/mol)
1	H10-N1-C2-C3 -55°; N1-C2-C3-O4 5°; C2-C3-S5-C6 -178°; C3-S5-C6-C7 95°; S5-C6-C7-C8 -86°	0.00
2	H10-N1-C2-C3 -60°; N1-C2-C3-O4 -7°; C2-C3-S5-C6 178°; C3-S5-C6-C7 -78°; S5-C6-C7-C8 -149°	0.15
3	H10-N1-C2-C3 62°; N1-C2-C3-O4 8°; C2-C3-S5-C6 -178°; C3-S5-C6-C7 -176°; S5-C6-C7-C8 -151°	0.81
4	H10-N1-C2-C3 -160°; N1-C2-C3-O4 29°; C2-C3-S5-C6 -173°; C3-S5-C6-C7 77°; S5-C6-C7-C8 149°	1.33

CCC1=C[C@@H](S)C1:

conformer	shape	ΔE (kcal/mol)
1	C1-C2-C3-C4 -122°; C4-C5-S6-H15 46°	0.00
2	C1-C2-C3-C4 119°; C4-C5-S6-H15 46°	0.09
3	C1-C2-C3-C4 -121°; C4-C5-S6-H15 -179°	0.55
4	C1-C2-C3-C4 120°; C4-C5-S6-H15 180°	0.63

N[C@@H]1CC[C@@H](Cl)[C@@H](S)C1:

conformer	shape	ΔE (kcal/mol)
1	H10-N1-C2-C3 -60°; C5-C7-S8-H19 -64°; N1 on C2 equatorial; Cl6 on C5 equatorial; S8 on C7 axial	0.00
2	H10-N1-C2-C3 -60°; C5-C7-S8-H19 -154°; N1 on C2 axial; Cl6 on C5 axial; S8 on C7 equatorial	0.42
3	H10-N1-C2-C3 64°; C5-C7-S8-H19 63°; N1 on C2 axial; Cl6 on C5 axial; S8 on C7 equatorial	0.92
4	H10-N1-C2-C3 -59°; C5-C7-S8-H19 154°; N1 on C2 equatorial; Cl6 on C5 equatorial; S8 on C7 axial	1.91
5	H10-N1-C2-C3 -179°; C5-C7-S8-H19 72°; N1 on C2 equatorial; Cl6 on C5 equatorial; S8 on C7 axial	2.04

N[C@@H]1CC[C@H](Cl)[C@@H](S)C1:

conformer	shape	ΔE (kcal/mol)
1	H10-N1-C2-C3 -179°; C5-C7-S8-H19 -60°; N1 on C2 axial; Cl6 on C5 equatorial; S8 on C7 equatorial	0.00
2	H10-N1-C2-C3 56°; C5-C7-S8-H19 -59°; N1 on C2 axial; Cl6 on C5 equatorial; S8 on C7 equatorial	1.29
3	H10-N1-C2-C3 -61°; C5-C7-S8-H19 72°; N1 on C2 axial; Cl6 on C5 equatorial; S8 on C7 equatorial	1.52
4	H10-N1-C2-C3 -62°; C5-C7-S8-H19 156°; N1 on C2 axial; Cl6 on C5 equatorial; S8 on C7 equatorial	2.68
5	H10-N1-C2-C3 -177°; C5-C7-S8-H19 78°; N1 on C2 axial; Cl6 on C5 equatorial; S8 on C7 equatorial	2.80

CC#C/C=C/[C@@H]1C[C@H]1Br:

conformer	shape	ΔE (kcal/mol)
1	C4-C5-C6-C7 -18°	0.00
2	C4-C5-C6-C7 93°	0.56